**Electron affinities of radicals, calculated (gas phase, 298.15 K, ±2 kJ/mol)**

radical: anion; electron affinity (kJ/mol)
COC(=O)C1CCCC(C2CC2)[N]1: COC(=O)C1CCCC(C2CC2)[N-]1; 128.1
CS[CH]C(=O)Cc1ccc(N)cc1: CS[CH-]C(=O)Cc1ccc(N)cc1; 185.6
CSCC(=O)Cc1ccc([NH])cc1: CSCC(=O)Cc1ccc([NH-])cc1; 187.6
CSCC(=O)[CH]c1ccc(N)cc1: CSCC(=O)[CH-]c1ccc(N)cc1; 190.0
CC(=O)Nc1cccc(NC(=O)[CH]OC(C)=O)c1: CC(=O)Nc1cccc(NC(=O)[CH-]OC(C)=O)c1; 197.1
[CH2]C(=O)Nc1cccc(NC(=O)COC(C)=O)c1: [CH2-]C(=O)Nc1cccc(NC(=O)COC(C)=O)c1; 210.0
[CH2]C(=O)c1c[nH]c(S(C)(=O)=O)n1: [CH2-]C(=O)c1c[nH]c(S(C)(=O)=O)n1; 212.5
C#CC1CC([O])CO1: C#CC1CC([O-])CO1; 227.2
C=Cc1[nH]nnc1C[O]: C=Cc1[nH]nnc1C[O-]; 232.7
[CH2]C(=O)OCC(=O)Nc1cccc(NC(C)=O)c1: [CH2-]C(=O)OCC(=O)Nc1cccc(NC(C)=O)c1; 260.3
[CH2]S(=O)(=O)c1nc(C(C)=O)c[nH]1: [CH2-]S(=O)(=O)c1nc(C(C)=O)c[nH]1; 276.5
CC(=O)[N]c1cccc(NC(=O)COC(C)=O)c1: CC(=O)[N-]c1cccc(NC(=O)COC(C)=O)c1; 280.1
CC(=O)Nc1cccc([N]C(=O)COC(C)=O)c1: CC(=O)Nc1cccc([N-]C(=O)COC(C)=O)c1; 306.0
C=CC1=C(CO)N=N[N]1: C=Cc1[n-]nnc1CO; 338.4
[C]#CC1CC(O)CO1: [C-]#CC1CC(O)CO1; 338.8
CC(=O)C1=C[N]C(S(C)(=O)=O)=N1: CC(=O)c1c[n-]c(S(C)(=O)=O)n1; 390.7